Dissociation curves (calculated, isolated molecules, molecules kept rigid in the shapes that they have in contact, zero with the same shapes far apart, ±0.1 kcal/mol)

pyridine, c1ccncc1 and carbon dioxide, O=C=O, N···C

distance (Å)	energy (kcal/mol)
2.35	-1.8
2.55	-4.0
2.75	-4.6
2.95	-4.3
3.15	-3.7
3.45	-2.8
3.75	-2.0
4.25	-1.2
4.75	-0.7
5.75	-0.3
6.75	-0.1
8.75	0.0

O=[N+]([O-])/C=C/P and acetaldehyde, CC=O, H···O

distance (Å)	energy (kcal/mol)
1.81	-2.7
2.01	-5.1
2.21	-5.7
2.41	-5.4
2.61	-4.8
2.91	-3.8
3.21	-3.0
3.71	-2.0
4.21	-1.4
5.21	-0.8
6.21	-0.5
8.21	-0.2

OBC[C@@H]1CO1 and methanethiol, CS, H···S

distance (Å)	energy (kcal/mol)
1.94	-2.0
2.14	-4.8
2.34	-5.4
2.54	-5.1
2.74	-4.4
3.04	-3.4
3.34	-2.5
3.84	-1.5
4.34	-0.9
5.34	-0.4
6.34	-0.2
8.34	-0.1